Tautomers, calculated (gas phase, 298.15 K, ±0.018 eV)

tautomer A: tautomer B; ΔH (A to B) (eV); ΔG (A to B) (eV); B at equilibrium (%)
- C=C(C)C(N)C(=O)NC: C=C(C)C(=N)C(O)NC; 0.979; 1.014; <1
- C=C(C)C(N)C(=O)NC: C=C(C)C(N)C(O)=NC; 0.578; 0.595; <1
- C=C(C)C(N)C(=O)NC: C=C(C)C(N)=C(O)NC; 0.972; 1.011; <1